## Conformers of CCc1cccc(NS(=O)(=O)[C@H]2CCC[C@H](N)C2)c1 (computed, isolated molecules, atoms numbered as in the SMILES, hydrogens last, from a machine-learned potential, ±0.1 kcal/mol)

conformer: shape, relative energy (kcal/mol)
1: C1-C2-C3-C4 97°; C6-C7-N8-S9 -129°; C7-N8-S9-O10 178°; N8-S9-C12-C13 -70°; C15-C16-N17-H37 177°; S9 on C12 equatorial; N17 on C16 axial, 0.00
2: C1-C2-C3-C4 102°; C6-C7-N8-S9 -124°; C7-N8-S9-O10 177°; N8-S9-C12-C13 164°; C15-C16-N17-H37 177°; S9 on C12 equatorial; N17 on C16 axial, 0.14
3: C1-C2-C3-C4 -92°; C6-C7-N8-S9 -51°; C7-N8-S9-O10 -165°; N8-S9-C12-C13 176°; C15-C16-N17-H37 -177°; S9 on C12 equatorial; N17 on C16 axial, 0.57
4: C1-C2-C3-C4 -98°; C6-C7-N8-S9 167°; C7-N8-S9-O10 -19°; N8-S9-C12-C13 174°; C15-C16-N17-H37 58°; S9 on C12 equatorial; N17 on C16 axial, 1.09
5: C1-C2-C3-C4 -5°; C6-C7-N8-S9 -158°; C7-N8-S9-O10 145°; N8-S9-C12-C13 61°; C15-C16-N17-H37 60°; S9 on C12 equatorial; N17 on C16 axial, 1.92